Deprotonation enthalpies, computed (isolated molecules, 298.15 K, machine-learned potential, ±0.019 eV)

N#CCC=CC1CC1

| ion formed | atom | deprotonation enthalpy (eV) |
| --- | --- | --- |
| N#C[CH-]C=CC1CC1 | C | 15.365 |

Cc1cn[nH]c1

| ion formed | atom | deprotonation enthalpy (eV) |
| --- | --- | --- |
| Cc1cn[n-]c1 | N | 15.438 |

2-hydroxythiophene, Oc1cccs1

| ion formed | atom | deprotonation enthalpy (eV) |
| --- | --- | --- |
| [O-]c1cccs1 | O | 14.655 |

CCN=CC[N+](=O)[O-]

| ion formed | atom | deprotonation enthalpy (eV) |
| --- | --- | --- |
| CCN=C[CH-][N+](=O)[O-] | C | 14.577 |

PC=CS

| ion formed | atom | deprotonation enthalpy (eV) |
| --- | --- | --- |
| PC=C[S-] | S | 14.628 |

Nc1ccc(S)cn1

| ion formed | atom | deprotonation enthalpy (eV) |
| --- | --- | --- |
| Nc1ccc([S-])cn1 | S | 14.707 |
| [NH-]c1ccc(S)cn1 | N | 15.395 |